# Enthalpies of isomers, computed (gas phase, 298.15 K)

## C8H8ClF4N5O (±1.2 kJ/mol)

isomer: enthalpy above the lowest of these (kJ/mol)
NCCONc1nc(/C(F)=C/C(F)(F)F)nnc1Cl: 0.0
NCCONc1nc(/C(F)=C\C(F)(F)F)nnc1Cl: 14.0

## C10H13NOS (±2 kJ/mol)

CSc1cc(C)ccc1NC(C)=O: 0.0
CS[C@H](NC(C)=O)c1ccccc1: 20.8
CSCNC(=O)Cc1ccccc1: 23.3
CN(Cc1ccccc1)C(=O)CS: 54.9
O=CN(Cc1cccs1)CC1CC1: 162.4
CSC/C(=N\O)c1ccc(C)cc1: 200.1

## C13H16N4O2S3 (±4 kJ/mol)

CC(C)(C)[C@H]1CCNc2c(S)sc(C(=O)Oc3nnsn3)c21: 0.0
CSc1ccnc(S(N)(=O)=O)c1Sc1cncc(N(C)C)c1: 30.6
CC(C)(C)c1nncc(S(=O)(=O)c2nc3c(s2)CCCS3)n1: 100.8

## C12H11N (±2 kJ/mol)

C1=C[C@H]2[C@@H](C=C1)[C@@H]2c1ccncc1: 0.0
C1=CC=CC(c2ccncc2)C=C1: 5.1

## C13H24N2O (±1.1 kJ/mol)

C1CNC[C@H](O[C@]23CCCC[C@@H]2CCN3)C1: 0.0
C1CNC[C@H](O[C@@]23CCCC[C@H]2CCN3)C1: 0.9
C1CNC[C@H](O[C@]23CCCC[C@H]2CCN3)C1: 6.8
C1CNC[C@H](O[C@@]23CCCC[C@@H]2CCN3)C1: 20.0

## C8H14N6S (±1 kJ/mol)

c1nncn1CN[C@H]1N[C@@H]2CCS[C@@H]2N1: 0.0
c1nncn1CN[C@H]1N[C@H]2CCS[C@H]2N1: 12.9
c1nncn1CN[C@@H]1N[C@H]2SCC[C@@H]2N1: 60.3
c1nncn1CN[C@H]1N[C@H]2SCC[C@@H]2N1: 60.7

## C8H15NO3 (±2 kJ/mol)

CC(C)(C)COC(=O)CC(N)=O: 0.0
CC(C)(C)CC(=O)OCC(N)=O: 13.5
COC(=O)C[C@H](C)CNC(C)=O: 30.6
CC(C)(C)/C=N/OC(=O)CCO: 236.4
COCCC(=O)O/N=C/C(C)C: 295.9
COCC(=O)O/N=C/C(C)(C)C: 298.5

## C7H16N2S (±0.8 kJ/mol)

CN(C)[C@H]1CCC[C@@H](S)N1: 0.0
CN(C)[C@H]1CCC[C@H](S)N1: 1.3